Computed reaction energies (gas phase, 298.15 K, ±0.03 eV)

reaction: reaction enthalpy (eV), Gibbs energy of reaction (eV)
- CP(C)c1nc(Cl)n[nH]1 + Cl -> CP(C)c1ncn[nH]1 + ClCl: 1.170, 1.147
- CP(CCl)c1ncn[nH]1 + Cl -> CP(C)c1ncn[nH]1 + ClCl: 1.101, 1.082